Computed isomers (isolated molecules, 298.15 K)

C18H26N2O3S (±1 kcal/mol):

isomer: relative enthalpy (kcal/mol)
- CC(=O)[C@]1(NCc2ccccc2)SC[C@@H]([N+](=O)[O-])C[C@H]1C(C)(C)C: 39.6
- COC[C@](C)(C(=O)Oc1ccnnc1)[C@@]1(C)C[C@H]2CCCC[C@@H]2S1: 3.0
- CN[C@H](C(=O)[C@@H]1CCC[C@H]2CC[C@H]2C1)c1ccccc1S(N)(=O)=O: 0.0

C8H13F3O (±0.5 kcal/mol):

- OC[C@]1(C(F)F)CCCC[C@H]1F: 16.9
- FC(F)OC[C@H]1CCC[C@H](F)C1: 12.3
- CC(C)[C@H]1C[C@H](C(F)(F)F)CO1: 10.7
- CO[C@H]1CCC[C@H](C(F)(F)F)C1: 10.6
- FC(F)(F)OC1CCCCCC1: 8.3
- O[C@H]1CCCCC[C@@H]1C(F)(F)F: 8.0
- FC(F)(F)OCC1CCCCC1: 3.9
- C[C@H]1CCC[C@@H](OC(F)(F)F)C1: 0.0

C7H9F3O (±0.2 kcal/mol):

- FC(F)(F)/C=C\OCC1CC1: 3.7
- FC(F)(F)/C=C/OCC1CC1: 0.0